**Tautomeric equilibria, computed (isolated molecules, 298.15 K, from a machine-learned potential, ±2 kJ/mol)**

| tautomer A | tautomer B | ΔH (A to B) (kJ/mol) | ΔG (A to B) (kJ/mol) |
| --- | --- | --- | --- |
| CC(O)=CC=CCC(F)(F)F | CC(=O)CC=CCC(F)(F)F | -24.4 | -27.3 |
| CC(=O)C=CCCC(F)(F)F | CC(=O)CC=CCC(F)(F)F | 6.6 | 3.3 |
| C=C(O)C=CCCC(F)(F)F | CC(=O)CC=CCC(F)(F)F | -34.3 | -38.9 |
| C=C(O)CC=CCC(F)(F)F | CC(=O)CC=CCC(F)(F)F | -47.4 | -51.8 |
| CC(O)=NC=COS(C)(=O)=O | CC(=O)NC=COS(C)(=O)=O | -56.9 | -56.1 |
| C=C(O)NC=COS(C)(=O)=O | CC(=O)NC=COS(C)(=O)=O | -103.2 | -103.8 |
| O=NCC1=NNC(=CCO)N1 | OCCc1n[nH]c(C=NO)n1 | -195.3 | -188.7 |
| O=NCc1nc(CCO)n[nH]1 | OCCc1n[nH]c(C=NO)n1 | -82.1 | -79.2 |
| O=NC=C1NNC(=CCO)N1 | OCCc1n[nH]c(C=NO)n1 | -211.5 | -209.9 |
| OCCC1=NC(=CNO)N=N1 | OCCc1n[nH]c(C=NO)n1 | -82.8 | -85.3 |
| N#CC1=C(O)OC(C(F)(F)F)C1 | N#CC1CC(C(F)(F)F)OC1=O | -59.6 | -58.9 |
| [O-][N+](O)=C1CCCC(Cl)O1 | O=[N+]([O-])C1CCCC(Cl)O1 | -53.8 | -52.9 |
| C=C(O)N=CCF | CC(=O)N=CCF | -60.0 | -63.4 |
| CSCNC(O)=C(CC1CC1)C(=N)O | CSCNC(=O)C(CC1CC1)C(N)=O | -142.0 | -145.7 |
| CSCN=C(O)C(CC1CC1)=C(N)O | CSCNC(=O)C(CC1CC1)C(N)=O | -109.4 | -114.2 |
| CSCNC(O)=C(CC1CC1)C(N)=O | CSCNC(=O)C(CC1CC1)C(N)=O | -66.9 | -72.1 |
| CSCNC(=O)C(CC1CC1)=C(N)O | CSCNC(=O)C(CC1CC1)C(N)=O | -40.7 | -45.4 |
| O=CCC(O)=Nc1ccccc1 | O=CCC(=O)Nc1ccccc1 | -53.4 | -52.0 |
| OC=CC(O)=Nc1ccccc1 | O=CCC(=O)Nc1ccccc1 | -37.7 | -41.7 |
| O=CC=C(O)Nc1ccccc1 | O=CCC(=O)Nc1ccccc1 | -16.8 | -21.3 |
| O=C(C=CO)Nc1ccccc1 | O=CCC(=O)Nc1ccccc1 | 8.3 | 4.0 |
| C=C(O)CC(=O)OCSC | CSCOC(=O)CC(C)=O | -41.9 | -45.0 |
| C=C(O)C=C(O)OCSC | CSCOC(=O)CC(C)=O | -127.6 | -130.7 |
| CSCOC(=O)C=C(C)O | CSCOC(=O)CC(C)=O | 7.1 | 3.8 |
| CN(C)C1=COC(=Cc2ccccc2)N1 | CN(C)c1coc(Cc2ccccc2)n1 | -87.9 | -88.1 |
| O=C1C=NC(Cl)=NC1 | Oc1cnc(Cl)nc1 | -86.4 | -83.8 |